Computed deprotonation enthalpies (gas phase, 298.15 K, ±2 kJ/mol)

**NCC(O)C(O)CCF**

| ion formed | atom | deprotonation enthalpy (kJ/mol) |
| --- | --- | --- |
| NCC(O)C([O-])CCF | O | 1477.5 |
| NCC([O-])C(O)CCF | O | 1481.3 |

**N#Cc1cccc(CCCN)c1**

| ion formed | atom | deprotonation enthalpy (kJ/mol) |
| --- | --- | --- |
| N#Cc1cccc(CCC[NH-])c1 | N | 1601.2 |